Geometry and vibrations (calculated, isolated molecules, Å, at the energy minimum):

CP(C)C1=C[C@H](B(O)O)C1, C6H12BO2P:

22
CP(C)C1=C[C@H](B(O)O)C1 C6H12BO2P
H 0.6011 1.2723 3.4510
H 0.6642 -0.4792 -2.8870
C 0.3588 -0.6775 -1.8596
H -1.3971 2.9836 2.0836
H -0.2277 -3.9598 -2.3392
B -0.1567 -2.1513 -1.6630
H 1.7712 -1.0717 -0.1141
H 1.5409 0.1548 2.4658
H -0.2292 0.0137 2.5105
C 0.4280 0.7026 -0.2450
C 0.6072 0.7139 2.5156
O 0.1111 -3.1003 -2.6000
H -1.4847 2.9966 0.3243
H -0.9943 -1.7782 0.0436
C -0.4744 0.4074 -1.2037
H -1.4591 0.7969 -1.4298
P 0.5285 1.8918 1.1031
C 1.4535 -0.2785 -0.7927
C -1.2368 2.3829 1.1893
O -0.8377 -2.5267 -0.5372
H 2.3328 0.1900 -1.2312
H -1.8994 1.5168 1.2157

Harmonic vibrations (cm^-1): 36, 50, 52, 126, 159, 186, 198, 199, 249, 286, 320, 343, 434, 470, 541, 563, 614, 685, 688, 728, 732, 823, 856, 880, 898, 906, 924, 962, 966, 980, 1037, 1047, 1086, 1128, 1188, 1202, 1222, 1266, 1314, 1327, 1377, 1444, 1466, 1468, 1476, 1478, 1480, 1598, 3025, 3029, 3049, 3078, 3112, 3115, 3117, 3126, 3129, 3177, 3834, 3850
Zero-point energy: 4.842 eV
Entropy at 298.15 K (vibrations below 60 cm^-1 counted as 60): 455.7 J/(mol K)
Rotational constants (GHz): 2.407, 0.555, 0.543

CP(C)C1=C[C@H](c2ccccc2)C1, C12H15P:

28
CP(C)C1=C[C@H](c2ccccc2)C1 C12H15P
H 1.7383 -3.7414 -2.5740
C 0.6200 -1.6153 0.2878
C -2.0763 1.7636 1.6644
H -2.4768 1.2928 2.5532
C -1.0559 2.9714 -0.6138
H -1.3703 -1.7258 -0.7184
H -0.0725 1.0980 -0.9749
C -0.8527 -0.3776 1.1682
P 1.8540 -2.7494 -0.3661
H -0.6588 3.4360 -1.5057
C 0.6655 -0.6543 1.4678
H 3.5415 -1.0312 -0.0539
H 0.7680 -2.2523 -2.5143
C -1.9033 3.6886 0.2260
C -2.4120 3.0813 1.3674
H 0.8701 -1.1046 2.4392
C 3.1031 -1.5185 -0.9240
H 1.3016 0.2200 1.3281
H 0.1647 -3.7539 -1.7830
C 1.0533 -3.1512 -1.9670
H -1.4975 -0.7483 1.9672
H -2.1659 4.7099 -0.0105
H 2.6660 -0.7616 -1.5757
C -1.2307 1.0350 0.8298
C -0.7246 1.6559 -0.3143
H 3.9011 -2.0355 -1.4559
H -3.0729 3.6292 2.0244
C -0.6769 -1.3607 0.0280

Harmonic vibrations (cm^-1): 20, 41, 45, 115, 136, 162, 188, 196, 245, 269, 284, 310, 362, 411, 440, 509, 540, 593, 627, 685, 711, 733, 744, 770, 824, 852, 861, 883, 902, 915, 924, 938, 965, 975, 988, 1004, 1011, 1021, 1050, 1096, 1105, 1129, 1172, 1192, 1197, 1209, 1224, 1261, 1303, 1313, 1327, 1343, 1374, 1466, 1468, 1473, 1477, 1480, 1488, 1532, 1604, 1632, 1653, 3028, 3030, 3050, 3054, 3108, 3118, 3119, 3127, 3128, 3168, 3170, 3185, 3186, 3193, 3206
Zero-point energy: 6.363 eV
Entropy at 298.15 K (vibrations below 60 cm^-1 counted as 60): 480.9 J/(mol K)
Rotational constants (GHz): 1.775, 0.324, 0.307